Conformers of CN(C)NC(=O)NO (calculated, isolated molecules, atoms numbered as in the SMILES, hydrogens last, from a machine-learned potential, ±0.1 kcal/mol):

{"conformer": "1", "shape": "C1-N2-N4-C5 147°; N2-N4-C5-O6 169°; N4-C5-N7-O8 -163°; C5-N7-O8-H17 -11°; hydrogen bond O8-H···O6 1.95 Å", "delta_e_kcal_per_mol": 0.00}
{"conformer": "2", "shape": "C1-N2-N4-C5 -61°; N2-N4-C5-O6 -3°; N4-C5-N7-O8 -24°; C5-N7-O8-H17 125°", "delta_e_kcal_per_mol": 1.51}
{"conformer": "3", "shape": "C1-N2-N4-C5 83°; N2-N4-C5-O6 9°; N4-C5-N7-O8 26°; C5-N7-O8-H17 -122°", "delta_e_kcal_per_mol": 3.36}
{"conformer": "4", "shape": "C1-N2-N4-C5 -93°; N2-N4-C5-O6 -10°; N4-C5-N7-O8 22°; C5-N7-O8-H17 -129°", "delta_e_kcal_per_mol": 4.03}
{"conformer": "5", "shape": "C1-N2-N4-C5 -82°; N2-N4-C5-O6 -6°; N4-C5-N7-O8 174°; C5-N7-O8-H17 -2°; hydrogen bond O8-H···O6 1.93 Å", "delta_e_kcal_per_mol": 4.58}